**Computed conformers (isolated molecules, atoms numbered as in the SMILES, hydrogens last, ±0.1 kcal/mol)**

C=CCOC(=O)[C@H](O)NC(C)=O

conformer	shape	ΔE (kcal/mol)
1	C1-C2-C3-O4 -1°; C2-C3-O4-C5 -87°; C3-O4-C5-O6 -7°; O4-C5-C7-O8 -67°; C5-C7-O8-H19 178°; hydrogen bond O8-H···O12 2.16 Å	0.00
2	C1-C2-C3-O4 -119°; C2-C3-O4-C5 -79°; C3-O4-C5-O6 -2°; O4-C5-C7-O8 -65°; C5-C7-O8-H19 178°; hydrogen bond O8-H···O12 2.16 Å	0.56
3	C1-C2-C3-O4 -1°; C2-C3-O4-C5 178°; C3-O4-C5-O6 8°; O4-C5-C7-O8 178°; C5-C7-O8-H19 -7°; hydrogen bond O8-H···O6 2.04 Å	1.54
4	C1-C2-C3-O4 123°; C2-C3-O4-C5 179°; C3-O4-C5-O6 -4°; O4-C5-C7-O8 -8°; C5-C7-O8-H19 -53°	2.48

CC(=O)[C@H](O)C(=O)OCC(N)=O

conformer	shape	ΔE (kcal/mol)
1	C1-C2-C4-O5 -36°; C2-C4-O5-H17 -104°; C2-C4-C6-O7 103°; C4-C6-O8-C9 177°; C6-O8-C9-C10 -93°; hydrogen bond O5-H···O7 2.10 Å; hydrogen bond N11-H···O3 2.01 Å	0.00
2	C1-C2-C4-O5 -176°; C2-C4-O5-H17 -4°; C2-C4-C6-O7 -76°; C4-C6-O8-C9 178°; C6-O8-C9-C10 -162°; hydrogen bond O5-H···O3 1.95 Å	1.55
3	C1-C2-C4-O5 178°; C2-C4-O5-H17 -3°; C2-C4-C6-O7 -95°; C4-C6-O8-C9 -173°; C6-O8-C9-C10 70°; hydrogen bond O5-H···O3 1.96 Å	1.88
4	C1-C2-C4-O5 176°; C2-C4-O5-H17 -1°; C2-C4-C6-O7 -98°; C4-C6-O8-C9 -174°; C6-O8-C9-C10 67°; hydrogen bond O5-H···O3 1.96 Å	1.89

CC(=O)[C@H](O)C(=O)OCC=O

conformer	shape	ΔE (kcal/mol)
1	C1-C2-C4-O5 179°; C2-C4-O5-H16 -4°; C2-C4-C6-O7 -93°; C4-C6-O8-C9 -173°; C6-O8-C9-C10 74°; hydrogen bond O5-H···O3 1.96 Å	0.00
2	C1-C2-C4-O5 -174°; C2-C4-O5-H16 -12°; C2-C4-C6-O7 87°; C4-C6-O8-C9 177°; C6-O8-C9-C10 -76°; hydrogen bond O5-H···O3 1.98 Å	0.65
3	C1-C2-C4-O5 40°; C2-C4-O5-H16 -117°; C2-C4-C6-O7 118°; C4-C6-O8-C9 170°; C6-O8-C9-C10 -72°; hydrogen bond O5-H···O7 2.04 Å	1.36
4	C1-C2-C4-O5 32°; C2-C4-O5-H16 -120°; C2-C4-C6-O7 117°; C4-C6-O8-C9 -176°; C6-O8-C9-C10 74°; hydrogen bond O5-H···O7 2.04 Å	2.43
5	C1-C2-C4-O5 28°; C2-C4-O5-H16 -115°; C2-C4-C6-O7 113°; C4-C6-O8-C9 178°; C6-O8-C9-C10 -176°; hydrogen bond O5-H···O7 2.05 Å	3.42